# Acidities, computed (isolated molecules, 298.15 K, from a machine-learned potential, ±2 kJ/mol)

## CCc1cc(NC(C)=O)no1

| ion formed | atom | deprotonation enthalpy (kJ/mol) |
| --- | --- | --- |
| CCc1cc([N-]C(C)=O)no1 | N | 1448.3 |
| [CH2-]C(=O)Nc1cc(CC)on1 | C | 1523.9 |

## CN(C)c1cc(C(N)=O)on1

| ion formed | atom | deprotonation enthalpy (kJ/mol) |
| --- | --- | --- |
| CN(C)c1cc(C([NH-])=O)on1 | N | 1473.7 |

## CN(C)c1cc(CC(=O)O)no1

| ion formed | atom | deprotonation enthalpy (kJ/mol) |
| --- | --- | --- |
| CN(C)c1cc(CC(=O)[O-])no1 | O | 1416.3 |
| CN(C)c1cc([CH-]C(=O)O)no1 | C | 1456.6 |